Calculated positions (Å), relaxed molecules. Atoms in no particular order

25
C10H7ClF6O
O -2.628 -0.434 -0.485
C -1.428 1.606 -0.486
C 2.178 0.455 -0.233
F 4.216 -1.261 0.534
F 4.173 0.097 2.201
H 3.083 0.490 -0.822
C 1.013 -0.242 1.762
C 3.440 -0.799 1.520
H -2.088 1.927 0.320
C 2.173 -0.192 0.997
C -0.148 0.354 1.287
C 1.013 1.050 -0.697
F 3.202 -1.817 2.353
H -1.574 0.204 -2.139
H 1.017 1.556 -1.655
F -3.355 -1.775 -2.112
C -2.619 -1.678 -1.009
H -1.055 0.305 1.873
C -2.187 0.605 -1.334
H 1.014 -0.750 2.714
H -1.210 2.472 -1.108
F -3.097 -2.499 -0.098
C -0.160 1.005 0.055
F -1.383 -2.070 -1.331
Cl -3.588 1.394 -2.105

Bonds of each atom but hydrogen, with their lengths:
O1: C17 1.350, C19 1.412
C2: H9 1.090, C19 1.516, H21 1.088, C23 1.504
C3: H6 1.080, C10 1.390, C12 1.388
F4: C8 1.337
F5: C8 1.343
C7: C10 1.390, C11 1.389, H20 1.079
C8: F4 1.337, F5 1.343, C10 1.499, F13 1.337
C10: C3 1.390, C7 1.390, C8 1.499
C11: C7 1.389, H18 1.081, C23 1.393
C12: C3 1.388, H15 1.083, C23 1.394
F13: C8 1.337
F16: C17 1.330
C17: O1 1.350, F16 1.330, F22 1.316, F24 1.336
C19: O1 1.412, C2 1.516, H14 1.088, Cl25 1.783
F22: C17 1.316
C23: C2 1.504, C11 1.393, C12 1.394
F24: C17 1.336
Cl25: C19 1.783

Aromatic bonds: C3:C10, C3:C12, C7:C10, C7:C11, C11:C23, C12:C23

SMILES: FC(F)(F)O[C@@H](Cl)Cc1ccc(C(F)(F)F)cc1

Atoms in the order of the SMILES: F16, C17, F22, F24, O1, C19, Cl25, C2, C23, C12, C3, C10, C8, F5, F4, F13, C7, C11


23
C8H13NO
C 2.535 1.068 -1.830
O 1.790 1.207 -0.643
C -2.940 -2.141 -0.135
H -0.682 -1.710 1.133
C 1.831 0.034 0.136
H 1.271 1.125 1.887
H 2.452 2.002 -2.378
C -0.959 1.596 0.541
H 3.590 0.870 -1.614
H 1.471 -0.822 -0.451
C -3.505 -3.195 -0.310
H 2.861 -0.179 0.451
C 0.952 0.227 1.355
C -2.291 -0.891 0.053
N -0.462 0.343 1.066
H -0.932 1.628 -0.551
H 1.096 -0.623 2.023
H 2.145 0.252 -2.445
H -2.759 -0.014 -0.370
C -1.134 -0.803 0.749
H -3.999 -4.123 -0.458
H -0.343 2.406 0.921
H -1.986 1.743 0.874

Bonds of each atom but hydrogen, with their lengths:
C1: O2 1.408, H7 1.086, H9 1.095, H18 1.094
O2: C1 1.408, C5 1.409
C3: C11 1.209, C14 1.421
C5: O2 1.409, H10 1.099, H12 1.098, C13 1.515
C8: N15 1.447, H16 1.093, H22 1.086, H23 1.090
C11: C3 1.209, H21 1.062
C13: C5 1.515, H6 1.091, N15 1.448, H17 1.091
C14: C3 1.421, H19 1.080, C20 1.353
N15: C8 1.447, C13 1.448, C20 1.366
C20: H4 1.084, C14 1.353, N15 1.366

Double bond: C14=C20
Triple bond: C3#C11

SMILES: C#C/C=C/N(C)CCOC

Atoms in the order of the SMILES: C11, C3, C14, C20, N15, C8, C13, C5, O2, C1


18
C5H9NO3
C -2.251 0.947 1.260
N 0.696 0.473 -0.570
C 1.863 -1.586 -0.058
H 1.127 0.578 -1.482
H 0.314 -2.443 -1.470
O -0.148 -1.601 -1.362
O 2.731 -0.819 0.599
H -0.338 2.223 -0.963
C -1.064 1.392 0.854
H 2.331 0.068 0.621
H -0.402 1.893 1.549
H -2.588 1.088 2.276
C 0.508 -0.931 -0.319
O 2.100 -2.714 -0.400
H -1.328 0.775 -1.172
H -2.918 0.433 0.579
C -0.561 1.240 -0.547
H -0.072 -1.013 0.607

Bonds of each atom but hydrogen, with their lengths:
C1: C9 1.331, H12 1.080, H16 1.083
N2: H4 1.014, C13 1.439, C17 1.473
C3: O7 1.332, C13 1.527, O14 1.202
O6: H5 0.966, C13 1.403
O7: C3 1.332, H10 0.973
C9: C1 1.331, H11 1.083, C17 1.496
C13: N2 1.439, C3 1.527, O6 1.403, H18 1.096
O14: C3 1.202
C17: N2 1.473, H8 1.090, C9 1.496, H15 1.093

Double bonds: C1=C9, C3=O14

SMILES: C=CCN[C@@H](O)C(=O)O

Atoms in the order of the SMILES: C1, C9, C17, N2, C13, O6, C3, O14, O7


24
C9H10O5
C -1.839 0.937 -1.259
H -0.035 1.549 0.357
H 1.715 0.036 4.279
C 1.656 0.150 -1.350
O -1.530 0.211 -0.163
H 1.683 1.125 -1.801
H -1.209 0.497 2.316
C 0.869 0.407 2.659
O 0.937 -0.291 3.809
H -3.923 0.549 -1.033
C -3.166 0.517 -1.813
H -3.439 1.173 -2.632
H -3.097 -0.510 -2.166
C 2.033 -1.985 -0.844
O -1.127 1.793 -1.713
O 1.051 -1.539 -0.019
H 3.206 -1.079 -2.431
C 2.442 -1.000 -1.678
C 0.833 -0.229 -0.342
H 2.325 -3.011 -0.712
C -0.341 0.024 1.855
H -0.489 -1.052 1.912
C -0.229 0.481 0.414
O 1.675 1.245 2.355

Bonds of each atom but hydrogen, with their lengths:
C1: O5 1.350, C11 1.498, O15 1.202
C4: H6 1.075, C18 1.431, C19 1.355
O5: C1 1.350, C23 1.449
C8: O9 1.347, C21 1.502, O24 1.202
O9: H3 0.966, C8 1.347
C11: C1 1.498, H10 1.087, H12 1.084, H13 1.088
C14: O16 1.358, C18 1.354, H20 1.075
O15: C1 1.202
O16: C14 1.358, C19 1.367
C18: C4 1.431, C14 1.354, H17 1.076
C19: C4 1.355, O16 1.367, C23 1.484
C21: H7 1.091, C8 1.502, H22 1.088, C23 1.516
C23: H2 1.087, O5 1.449, C19 1.484, C21 1.516
O24: C8 1.202

Double bonds: C1=O15, C8=O24
Aromatic bonds: C4:C18, C4:C19, C14:O16, C14:C18, O16:C19

SMILES: CC(=O)O[C@@H](CC(=O)O)c1ccco1

Atoms in the order of the SMILES: C11, C1, O15, O5, C23, C21, C8, O24, O9, C19, C4, C18, C14, O16


30
C12H18
C -0.854 1.657 0.420
H 1.788 0.735 -1.247
C -0.951 -2.211 0.200
C -1.765 2.627 0.593
H 1.159 1.415 1.062
C 0.608 1.950 0.283
C -0.486 -3.109 -0.977
H 1.440 3.880 1.133
H 0.439 -4.986 -0.104
C 1.123 3.403 0.209
H -1.149 -3.201 -1.835
H 3.111 2.621 -0.264
C -0.299 -3.248 1.151
H -2.038 -2.255 0.292
C 2.201 2.919 -0.783
H 0.617 1.901 -1.898
H -0.801 -3.457 2.093
H 0.502 -2.799 -1.319
H 0.403 4.044 -0.299
C -0.386 -4.287 0.014
C -1.290 0.261 0.363
C -0.484 -0.804 0.248
H -1.320 -4.844 0.060
H 0.738 -2.973 1.352
H -2.361 0.097 0.429
H -2.816 2.387 0.683
H 2.462 3.574 -1.611
H -1.487 3.668 0.654
H 0.590 -0.660 0.183
C 1.309 1.698 -1.080

Bonds of each atom but hydrogen, with their lengths:
C1: C4 1.342, C6 1.497, C21 1.464
C3: C7 1.552, C13 1.551, H14 1.092, C22 1.483
C4: C1 1.342, H26 1.082, H28 1.079
C6: C1 1.497, H5 1.094, C10 1.543, C30 1.553
C7: C3 1.552, H11 1.088, H18 1.091, C20 1.543
C10: C6 1.543, H8 1.087, C15 1.543, H19 1.090
C13: C3 1.551, H17 1.088, C20 1.543, H24 1.092
C15: C10 1.543, H12 1.089, H27 1.088, C30 1.541
C20: C7 1.543, H9 1.088, C13 1.543, H23 1.088
C21: C1 1.464, C22 1.341, H25 1.085
C22: C3 1.483, C21 1.341, H29 1.086
C30: H2 1.088, C6 1.553, C15 1.541, H16 1.091

Double bonds: C1=C4, C21=C22

SMILES: C=C(/C=C/C1CCC1)C1CCC1

Atoms in the order of the SMILES: C4, C1, C21, C22, C3, C7, C20, C13, C6, C30, C15, C10


22
C9H12O
H -0.170 -3.208 -0.066
O 0.159 2.503 0.619
C 1.631 -0.777 0.640
H -0.069 -1.777 -1.114
H -0.132 3.626 -1.621
H 2.406 -2.124 -1.008
H 2.282 -0.524 1.471
C 0.187 -1.228 0.980
C 0.296 -2.234 -0.194
H 0.164 -1.753 1.935
C -0.781 2.758 -1.557
H 1.609 0.057 -0.060
C -0.871 -0.216 0.934
H 2.233 -2.879 0.586
C -1.828 0.498 1.417
H -2.478 0.800 2.214
H -1.821 3.061 -1.682
C -1.423 0.848 0.003
C 1.830 -2.123 -0.087
C -0.606 2.078 -0.224
H -0.552 2.059 -2.362
H -2.064 0.555 -0.825

Bonds of each atom but hydrogen, with their lengths:
O2: C20 1.215
C3: H7 1.086, C8 1.551, H12 1.089, C19 1.543
C8: C3 1.551, C9 1.550, H10 1.090, C13 1.465
C9: H1 1.087, H4 1.090, C8 1.550, C19 1.542
C11: H5 1.086, H17 1.090, C20 1.507, H21 1.090
C13: C8 1.465, C15 1.288, C18 1.518
C15: C13 1.288, H16 1.072, C18 1.512
C18: C13 1.518, C15 1.512, C20 1.494, H22 1.087
C19: C3 1.543, H6 1.086, C9 1.542, H14 1.089
C20: O2 1.215, C11 1.507, C18 1.494

Double bonds: O2=C20, C13=C15

SMILES: CC(=O)[C@@H]1C=C1C1CCC1

Atoms in the order of the SMILES: C11, C20, O2, C18, C15, C13, C8, C9, C19, C3